Relaxed molecules: computed positions (Å); atoms in no particular order

atom x y z
H1 1.523 0.142 0.123
F2 -1.421 -0.652 -0.343
N3 0.798 -0.498 -0.185
C4 -0.323 0.019 -0.005
H5 -0.578 0.989 0.410

SMILES: N=CF


atom x y z
H1 -0.365 3.307 2.703
H2 1.435 1.606 -2.848
C3 -1.508 0.215 2.342
H4 -2.021 2.557 0.179
C5 -0.435 -2.149 -1.065
O6 -0.792 -3.427 -1.256
H7 -2.792 -3.105 -1.713
C8 1.139 0.088 0.845
H9 -2.455 -3.452 -0.010
H10 1.999 0.382 1.452
H11 1.519 -2.391 -0.339
H12 0.879 2.206 3.294
C13 2.298 1.744 -2.199
C14 1.516 0.213 -0.589
H15 -1.503 1.190 -0.819
C16 -1.157 1.972 -0.143
H17 3.095 1.085 -2.534
H18 -1.019 -0.250 3.200
N19 1.468 -0.635 -1.535
H20 2.625 2.778 -2.205
H21 0.882 -0.939 1.093
H22 1.163 3.155 1.833
C23 0.407 2.602 2.393
C24 -2.182 -3.694 -1.034
Si25 -0.306 1.234 1.340
H26 -0.484 2.632 -0.689
O27 -1.208 -1.279 -0.756
H28 1.363 -2.632 -2.066
H29 -1.939 -0.572 1.721
C30 1.058 -1.984 -1.247
H31 -2.309 -4.753 -1.224
O32 1.951 1.466 -0.844
H33 -2.324 0.834 2.720

SMILES: COC(=O)C/N=C(\C[Si](C)(C)C)OC


atom x y z
H1 2.062 -4.732 -0.312
C2 1.906 -4.531 -1.370
H3 0.800 -0.956 -2.243
H4 2.722 -3.944 -1.786
C5 0.877 -2.205 -0.595
S6 0.385 -3.595 -1.581
C7 -2.271 2.959 2.627
H8 -3.943 1.695 3.112
H9 2.307 1.182 -2.218
H10 -3.363 -0.001 1.406
O11 0.354 -3.141 -2.990
H12 1.008 -2.384 0.466
C13 -2.749 0.880 1.527
C14 0.589 1.505 -0.877
H15 1.783 -5.463 -1.915
H16 -1.386 0.287 -0.023
H17 -0.524 4.005 1.916
H18 -2.514 3.707 3.367
C19 -1.157 3.135 1.821
C20 -3.074 1.829 2.484
O21 0.282 2.431 0.118
H22 1.490 0.160 0.599
C23 2.027 1.353 -1.190
H24 2.714 1.942 -0.602
C25 1.296 0.236 -0.463
H26 -0.137 1.441 -1.678
C27 0.979 -1.008 -1.171
C28 -0.838 2.174 0.863
C29 -1.630 1.040 0.709

SMILES: C[S@](=O)/C=C/[C@H]1C[C@@H]1Oc1ccccc1


atom x y z
O1 -0.340 1.793 -0.733
H2 -1.339 1.148 0.860
O3 1.322 -0.398 0.273
H4 -0.015 -1.830 0.901
O5 -0.800 -0.423 -0.388
O6 0.584 0.595 1.049
H7 0.550 -1.910 -0.820
C8 0.257 -1.268 0.006
C9 -0.534 0.823 0.209
H10 0.315 1.470 -1.359

SMILES: O[C@H]1OCOO1


atom x y z
H1 -2.383 0.944 -1.340
C2 -1.481 1.170 -0.777
C3 -0.752 -1.453 2.308
C4 -0.254 0.647 -1.445
C5 0.365 -2.401 2.235
C6 1.507 -0.797 -2.397
H7 0.461 0.282 3.014
H8 -1.416 -1.633 1.465
O9 -1.689 0.567 0.501
H10 2.784 0.888 -2.823
H11 0.905 2.428 -1.793
C12 0.834 1.354 -1.876
H13 -1.394 2.256 -0.673
S14 -0.039 -1.039 -1.704
H15 -1.310 -1.665 3.221
C16 -0.711 0.863 1.403
C17 1.847 0.525 -2.431
H18 -0.337 1.881 1.378
H19 2.086 -1.642 -2.730
N20 1.250 -3.142 2.184
C21 -0.271 -0.031 2.284

SMILES: N#CC/C=C\OCc1cccs1


atom x y z
C1 -0.596 0.141 0.171
C2 -1.493 -2.153 0.110
H3 3.988 1.753 0.841
H4 0.899 3.588 -1.237
C5 -0.601 -1.110 -0.312
O6 3.079 2.050 0.911
H7 -1.000 -3.945 -1.019
O8 0.244 2.305 0.244
C9 1.196 3.280 -0.233
H10 1.069 4.131 0.434
O11 -2.420 -1.871 1.069
C12 0.379 1.112 -0.344
C13 -3.122 -3.013 1.284
H14 -1.282 0.469 0.937
C15 -1.607 -3.457 -0.279
H16 -3.898 -2.953 2.024
H17 3.246 3.432 -1.934
O18 3.616 3.032 -1.148
H19 0.117 -1.373 -1.078
B20 2.686 2.730 -0.197
H21 -3.047 -5.023 0.459
C22 -2.670 -4.016 0.490
O23 1.215 0.893 -1.196

SMILES: O=C(/C=C/c1ccco1)OCB(O)O


atom x y z
C1 -3.013 0.766 -2.241
H2 1.686 0.936 2.661
C3 -2.866 -0.588 -0.172
N4 3.217 -2.088 -0.291
H5 -3.941 -0.673 -0.319
H6 -4.082 0.608 -2.268
C7 -2.256 0.241 -1.264
C8 -0.818 0.489 -1.284
H9 3.579 2.034 1.592
C10 3.280 1.041 1.291
C11 0.144 0.092 -0.435
H12 1.709 -1.555 2.419
H13 -2.574 1.362 -3.029
C14 2.249 0.440 1.881
C15 2.558 -1.596 0.522
H16 -2.442 -1.592 -0.159
H17 1.164 0.393 -0.638
S18 -0.018 -0.885 1.012
H19 -2.689 -0.143 0.807
C20 1.736 -0.926 1.528
H21 -0.469 1.088 -2.118
H22 3.847 0.558 0.507

SMILES: C=C[C@H](C#N)S/C=C\C(=C)C


atom x y z
H1 2.087 0.480 2.401
H2 -3.321 -1.261 0.340
O3 2.592 -0.110 -1.283
N4 1.369 0.664 0.479
O5 -1.669 -0.017 0.212
H6 0.641 1.491 2.212
C7 -2.514 -0.960 -0.300
C8 -2.133 -1.307 -1.550
H9 -0.362 -0.550 -2.734
H10 3.101 -0.423 0.659
C11 -0.724 0.231 -0.750
C12 1.129 0.567 1.894
H13 -2.620 -2.024 -2.186
O14 0.383 -0.559 2.283
C15 2.413 -0.002 -0.089
C16 0.342 1.207 -0.400
H17 -0.489 -0.496 1.881
H18 0.832 1.523 -1.316
C19 -0.962 -0.533 -1.842
H20 -0.095 2.078 0.089

SMILES: O=CN(CO)Cc1ccco1